**Computed conformers of C1CSCC[C@@H]2NCOC[C@@H]3CC[C@@H]3[C@H]2C1 (gas phase, atoms numbered as in the SMILES, hydrogens last, from a machine-learned potential, ±0.1 kcal/mol)**

{"conformer": "1", "shape": "differs in other angles", "relative_energy_kcal_per_mol": 0.00}
{"conformer": "2", "shape": "differs in other angles", "relative_energy_kcal_per_mol": 1.04}
{"conformer": "3", "shape": "differs in other angles", "relative_energy_kcal_per_mol": 2.90}
{"conformer": "4", "shape": "differs in other angles", "relative_energy_kcal_per_mol": 3.85}
{"conformer": "5", "shape": "differs in other angles", "relative_energy_kcal_per_mol": 3.98}